## Conformers, computed (isolated molecules, atoms numbered as in the SMILES, hydrogens last, ±0.1 kcal/mol)

### CC(C)(C)C[C@@H](N)c1ccc([N+](=O)[O-])cc1

conformer	shape	relative energy (kcal/mol)
1	C1-C2-C5-C6 -50°; C2-C5-C6-N7 175°; C5-C6-N7-H29 -177°; C5-C6-C8-C9 116°; C10-C11-N12-O13 1°	0.00
2	C1-C2-C5-C6 -172°; C2-C5-C6-N7 91°; C5-C6-N7-H29 -175°; C5-C6-C8-C9 93°; C10-C11-N12-O13 -179°	0.21
3	C1-C2-C5-C6 -169°; C2-C5-C6-N7 170°; C5-C6-N7-H29 66°; C5-C6-C8-C9 125°; C10-C11-N12-O13 0°	1.79
4	C1-C2-C5-C6 173°; C2-C5-C6-N7 -68°; C5-C6-N7-H29 -163°; C5-C6-C8-C9 70°; C10-C11-N12-O13 1°	2.43

### O=C1NC(=O)[C@@H](OC(F)(F)F)[C@@H]1Br

conformer	shape	relative energy (kcal/mol)
1	C4-C6-O7-C8 -152°; C6-O7-C8-F9 -176°	0.00
2	C4-C6-O7-C8 -151°; C6-O7-C8-F9 -176°	0.11
3	C4-C6-O7-C8 -113°; C6-O7-C8-F9 56°	0.14
4	C4-C6-O7-C8 45°; C6-O7-C8-F9 21°	2.74

### NC[C@@]1(/C=N/[C@@H]2CC[C@H]3O[C@H]3[C@@H]2S(N)(=O)=O)CCCNC[C@@H]1Cl

conformer	shape	relative energy (kcal/mol)
1	H24-N1-C2-C3 86°; N1-C2-C3-C4 -53°; C2-C3-C4-N5 113°; C4-N5-C6-C7 -109°; C11-C12-S13-N14 -51°; hydrogen bond N1-H···O15 2.18 Å; hydrogen bond N14-H···N1 2.03 Å	0.00
2	H24-N1-C2-C3 60°; N1-C2-C3-C4 -58°; C2-C3-C4-N5 -38°; C4-N5-C6-C7 -115°; C11-C12-S13-N14 -54°	5.71
3	H24-N1-C2-C3 -157°; N1-C2-C3-C4 53°; C2-C3-C4-N5 81°; C4-N5-C6-C7 -121°; C11-C12-S13-N14 -169°; hydrogen bond N14-H···N1 2.06 Å	6.84
4	H24-N1-C2-C3 -82°; N1-C2-C3-C4 54°; C2-C3-C4-N5 100°; C4-N5-C6-C7 -122°; C11-C12-S13-N14 71°	7.28
5	H24-N1-C2-C3 174°; N1-C2-C3-C4 67°; C2-C3-C4-N5 14°; C4-N5-C6-C7 -84°; C11-C12-S13-N14 170°; hydrogen bond N14-H···N5 2.11 Å	7.37

### c1cc(/N=N/[C@@H]2CCN[C@@H]3C[C@H]23)c2ccc3c(c2c1)SCS3

conformer	shape	relative energy (kcal/mol)
1	C2-C3-N4-N5 17°; N4-N5-C6-C7 -122°	0.00
2	C2-C3-N4-N5 -23°; N4-N5-C6-C7 -118°	0.05
3	C2-C3-N4-N5 -22°; N4-N5-C6-C7 -116°	0.06
4	C2-C3-N4-N5 8°; N4-N5-C6-C7 -128°	0.10
5	C2-C3-N4-N5 19°; N4-N5-C6-C7 4°	1.04

### c1cc(/N=N/[C@@H]2CCN[C@H]3C[C@H]32)c2ccc3c(c2c1)SCS3

conformer	shape	relative energy (kcal/mol)
1	C2-C3-N4-N5 22°; N4-N5-C6-C7 -125°	0.00
2	C2-C3-N4-N5 -22°; N4-N5-C6-C7 -125°	0.13
3	C2-C3-N4-N5 -5°; N4-N5-C6-C7 -121°	0.14
4	C2-C3-N4-N5 -26°; N4-N5-C6-C7 -121°	1.11
5	C2-C3-N4-N5 -30°; N4-N5-C6-C7 -116°	1.71

### CC(C)[C@@H]1CO1

conformer	shape	relative energy (kcal/mol)
1	C1-C2-C4-C5 143°	0.00
2	C1-C2-C4-C5 -100°	0.71
3	C1-C2-C4-C5 19°	0.75